# Calculated vibrations (isolated molecules, harmonic)

## CC(=O)N[C@@]1([Si](C)(C)CN(N)CN)OCO[C@@H]2CCC[C@@H]21, C13H28N4O3Si

Frequencies (harmonic, cm-1): 24, 43, 59, 65, 70, 82, 100, 106, 112, 122, 129, 140, 149, 160, 180, 191, 196, 211, 216, 228, 244, 266, 269, 304, 328, 336, 344, 351, 366, 392, 424, 456, 465, 549, 595, 611, 622, 652, 677, 701, 702, 706, 717, 741, 771, 786, 807, 813, 831, 842, 854, 860, 866, 873, 888, 917, 944, 959, 965, 975, 1005, 1009, 1012, 1034, 1042, 1043, 1057, 1074, 1088, 1110, 1135, 1153, 1155, 1158, 1187, 1214, 1229, 1240, 1267, 1286, 1289, 1291, 1294, 1307, 1309, 1318, 1321, 1326, 1345, 1349, 1362, 1370, 1374, 1396, 1400, 1419, 1432, 1453, 1456, 1460, 1466, 1472, 1482, 1483, 1495, 1496, 1500, 1516, 1519, 1606, 1660, 1667, 1743, 2944, 2992, 3028, 3030, 3033, 3045, 3048, 3055, 3058, 3067, 3074, 3093, 3098, 3106, 3107, 3109, 3117, 3123, 3128, 3131, 3132, 3140, 3150, 3403, 3412, 3533, 3536, 3624
Zero-point energy: 11.564 eV
Entropy at 298.15 K (vibrations below 60 cm^-1 counted as 60): 685.5 J/(mol K)
Rotational constants (GHz): 0.461, 0.208, 0.186

## CC(=O)N[C@@]12C[C@@H](C(N)=O)[C@@H]1CSC[C@@H]2C, C11H18N2O2S

Frequencies (harmonic, cm-1): 29, 53, 75, 87, 104, 125, 144, 158, 175, 208, 219, 235, 254, 312, 321, 347, 378, 406, 417, 441, 467, 488, 517, 546, 588, 622, 638, 672, 694, 719, 754, 761, 775, 829, 845, 892, 935, 957, 977, 990, 1013, 1022, 1029, 1058, 1061, 1089, 1110, 1112, 1132, 1148, 1169, 1177, 1226, 1240, 1244, 1264, 1278, 1293, 1304, 1328, 1342, 1361, 1379, 1393, 1395, 1410, 1420, 1479, 1481, 1483, 1496, 1496, 1502, 1510, 1555, 1651, 1725, 1749, 3000, 3040, 3043, 3052, 3058, 3083, 3094, 3099, 3102, 3114, 3119, 3120, 3144, 3149, 3156, 3520, 3635, 3703
Zero-point energy: 7.843 eV
Entropy at 298.15 K (vibrations below 60 cm^-1 counted as 60): 538.6 J/(mol K)
Rotational constants (GHz): 0.529, 0.465, 0.304

## CC(=O)N[C@@]12C[C@@H](C(N)=O)[C@@H]1CSC[C@H]2C, C11H18N2O2S

Frequencies (harmonic, cm-1): 30, 35, 50, 55, 82, 92, 123, 160, 179, 205, 218, 244, 267, 278, 297, 315, 335, 380, 396, 426, 437, 484, 513, 570, 586, 605, 642, 647, 667, 712, 741, 758, 768, 826, 853, 886, 930, 950, 967, 1007, 1010, 1023, 1040, 1059, 1065, 1091, 1109, 1124, 1126, 1139, 1181, 1188, 1206, 1232, 1250, 1267, 1280, 1289, 1296, 1306, 1324, 1359, 1378, 1395, 1406, 1412, 1444, 1457, 1465, 1479, 1492, 1494, 1501, 1505, 1545, 1627, 1735, 1760, 3028, 3032, 3050, 3058, 3058, 3059, 3062, 3081, 3106, 3117, 3122, 3124, 3128, 3142, 3149, 3607, 3643, 3749
Zero-point energy: 7.817 eV
Entropy at 298.15 K (vibrations below 60 cm^-1 counted as 60): 552.8 J/(mol K)
Rotational constants (GHz): 0.613, 0.393, 0.316

## CC(=O)N[C@@]12C[C@@H](F)C[C@@H]1CN[C@H]2F, C9H14F2N2O

Frequencies (harmonic, cm-1): 39, 58, 82, 104, 118, 133, 174, 229, 279, 321, 328, 360, 381, 396, 422, 446, 505, 567, 621, 654, 698, 723, 759, 831, 858, 868, 892, 917, 959, 966, 984, 994, 1007, 1020, 1040, 1059, 1064, 1109, 1118, 1142, 1154, 1184, 1217, 1230, 1257, 1291, 1295, 1310, 1332, 1341, 1351, 1367, 1375, 1384, 1404, 1406, 1460, 1468, 1477, 1484, 1496, 1530, 1544, 1740, 3030, 3053, 3056, 3065, 3084, 3099, 3104, 3123, 3133, 3150, 3153, 3160, 3570, 3665
Zero-point energy: 6.371 eV
Entropy at 298.15 K (vibrations below 60 cm^-1 counted as 60): 475.7 J/(mol K)
Rotational constants (GHz): 0.897, 0.699, 0.475

## CC(=O)N[C@@]12C[C@@H](OCc3ccnnc3)CS[C@H]1C[C@H](N)N2, C14H21N5O2S

Frequencies (harmonic, cm-1): 2, 26, 32, 46, 56, 70, 83, 95, 125, 132, 161, 188, 214, 235, 254, 254, 281, 315, 320, 333, 340, 374, 399, 449, 452, 471, 478, 523, 540, 565, 596, 617, 619, 634, 672, 678, 696, 759, 777, 809, 832, 848, 863, 866, 877, 895, 900, 912, 938, 959, 971, 991, 997, 999, 1017, 1022, 1029, 1035, 1054, 1058, 1073, 1082, 1116, 1121, 1130, 1139, 1148, 1178, 1183, 1214, 1220, 1236, 1247, 1262, 1265, 1277, 1284, 1302, 1313, 1327, 1345, 1352, 1365, 1379, 1382, 1395, 1402, 1406, 1428, 1454, 1463, 1475, 1482, 1483, 1487, 1493, 1522, 1536, 1604, 1637, 1645, 1725, 2976, 2997, 3002, 3041, 3048, 3052, 3057, 3061, 3075, 3112, 3116, 3128, 3136, 3158, 3170, 3186, 3202, 3492, 3545, 3570, 3588
Zero-point energy: 9.734 eV
Entropy at 298.15 K (vibrations below 60 cm^-1 counted as 60): 626.6 J/(mol K)
Rotational constants (GHz): 0.511, 0.170, 0.152

## CC(=O)N[C@@]12C[C@@H]1[C@@H]1CCCC[C@@]1(C)[C@H](Br)C2, C14H22BrNO

Frequencies (harmonic, cm-1): 41, 52, 58, 80, 101, 118, 143, 149, 197, 219, 233, 262, 270, 293, 334, 342, 367, 399, 412, 422, 448, 454, 472, 508, 547, 565, 620, 635, 644, 710, 733, 776, 824, 839, 865, 895, 902, 919, 937, 949, 972, 985, 987, 999, 1014, 1028, 1045, 1057, 1060, 1077, 1098, 1104, 1122, 1134, 1154, 1176, 1188, 1207, 1219, 1239, 1262, 1279, 1290, 1297, 1314, 1319, 1343, 1356, 1367, 1374, 1375, 1389, 1396, 1398, 1404, 1420, 1435, 1479, 1481, 1489, 1492, 1492, 1494, 1506, 1511, 1518, 1524, 1529, 1742, 2985, 3016, 3020, 3031, 3035, 3056, 3056, 3061, 3069, 3076, 3082, 3089, 3099, 3116, 3126, 3136, 3143, 3151, 3154, 3156, 3249, 3639
Zero-point energy: 9.325 eV
Entropy at 298.15 K (vibrations below 60 cm^-1 counted as 60): 552.3 J/(mol K)
Rotational constants (GHz): 0.436, 0.307, 0.215